Computed electron affinities of radicals (gas phase, 298.15 K, ±2 kJ/mol):

radical,anion,electron affinity (kJ/mol)
CC(C)C1=C[N]C(=O)N=C1N,CC(C)c1c[n-]c(=O)nc1N,283.1
CC(C)c1c[nH]c(=O)nc1[NH],CC(C)c1c[nH]c(=O)nc1[NH-],304.2
CCC1=C[N]C(=O)N=C1N,CCc1c[n-]c(=O)nc1N,283.4
CCc1c[nH]c(=O)nc1[NH],CCc1c[nH]c(=O)nc1[NH-],299.9
COCC1=C[N]C(=O)N=C1N,COCc1c[n-]c(=O)nc1N,305.1
COCc1c[nH]c(=O)nc1[NH],COCc1c[nH]c(=O)nc1[NH-],307.3
[CH2]S(=O)(=O)c1c[nH]c(=O)nc1N,[CH2-]S(=O)(=O)c1c[nH]c(=O)nc1N,275.8
CS(=O)(=O)C1=C[N]C(=O)N=C1N,CS(=O)(=O)c1c[n-]c(=O)nc1N,387.7
CS(=O)(=O)c1c[nH]c(=O)nc1[NH],CS(=O)(=O)c1c[nH]c(=O)nc1[NH-],367.9
[CH2]S(=O)c1c[nH]c(=O)nc1N,[CH2-]S(=O)c1c[nH]c(=O)nc1N,251.4
CS(=O)C1=C[N]C(=O)N=C1N,CS(=O)c1c[n-]c(=O)nc1N,355.8
CS(=O)c1c[nH]c(=O)nc1[NH],CS(=O)c1c[nH]c(=O)nc1[NH-],355.8
CSC1=C[N]C(=O)N=C1N,CSc1c[n-]c(=O)nc1N,301.1
CSc1c[nH]c(=O)nc1[NH],CSc1c[nH]c(=O)nc1[NH-],334.8
C[Si](C)(C)C1=C[N]C(=O)N=C1N,C[Si](C)(C)c1c[n-]c(=O)nc1N,313.7
C[Si](C)(C)c1c[nH]c(=O)nc1[NH],C[Si](C)(C)c1c[nH]c(=O)nc1[NH-],314.6
[NH]C(=O)c1c[nH]c(=O)nc1N,[NH-]C(=O)c1c[nH]c(=O)nc1N,350.9
NC(=O)C1=C[N]C(=O)N=C1N,NC(=O)c1c[n-]c(=O)nc1N,349.6
[NH]c1nc(=O)[nH]cc1C(N)=O,[NH-]c1nc(=O)[nH]cc1C(N)=O,357.3
NCC1=C[N]C(=O)N=C1N,NCc1c[n-]c(=O)nc1N,287.8
[NH]c1nc(=O)[nH]cc1CN,[NH-]c1nc(=O)[nH]cc1CN,321.4
[NH]c1nc(=O)[nH]cc1-c1ccc(C(F)(F)F)cc1,[NH-]c1nc(=O)[nH]cc1-c1ccc(C(F)(F)F)cc1,342.3
NC1=NC(=O)[N]C=C1c1ccc(C(F)(F)F)cc1,Nc1nc(=O)[n-]cc1-c1ccc(C(F)(F)F)cc1,332.6
[NH]c1nc(=O)[nH]cc1-c1ccc(Cl)cc1,[NH-]c1nc(=O)[nH]cc1-c1ccc(Cl)cc1,332.3
NC1=NC(=O)[N]C=C1c1ccc(Cl)cc1,Nc1nc(=O)[n-]cc1-c1ccc(Cl)cc1,317.1
[NH]c1nc(=O)[nH]cc1-c1ccccc1,[NH-]c1nc(=O)[nH]cc1-c1ccccc1,317.8
NC1=NC(=O)[N]C=C1c1ccccc1,Nc1nc(=O)[n-]cc1-c1ccccc1,302.3